## Interaction energies, calculated (isolated molecules, molecules kept rigid in the shapes that they have in contact, zero with the same shapes far apart, ±0.004 eV)

### BCC=O and pyrrole, c1cc[nH]c1, B···C

distance (Å): interaction energy (eV)
1.57: -0.283
1.77: -1.171
1.97: -1.360
2.17: -1.262
2.37: -1.067
2.67: -0.764
2.97: -0.527
3.47: -0.285
3.97: -0.162
4.97: -0.063
5.97: -0.028
7.97: -0.008

### tetramethylammonium, C[N+](C)(C)C and fluoroform, FC(F)F, C···F

3.20: -0.191
3.40: -0.251
3.60: -0.265
3.80: -0.257
4.00: -0.240
4.30: -0.210
4.60: -0.183
5.10: -0.146
5.60: -0.120
6.60: -0.086
7.60: -0.063
9.60: -0.040

### O=C/C=C/O and N-methylacetamide, CNC(C)=O, H···O

1.30: -0.213
1.50: -0.542
1.70: -0.610
1.90: -0.574
2.10: -0.503
2.40: -0.391
2.70: -0.299
3.20: -0.192
3.70: -0.129
4.70: -0.065
5.70: -0.037
7.70: -0.016

### N[C@@H]1CO1 and furan, c1ccoc1, O···C

2.84: -0.089
3.04: -0.203
3.24: -0.228
3.44: -0.214
3.64: -0.186
3.94: -0.140
4.24: -0.103
4.74: -0.060
5.24: -0.036
6.24: -0.015
7.24: -0.008
9.24: -0.003

### CC(=N)N and chloromethane, CCl, C···Cl

3.11: -0.104
3.31: -0.182
3.51: -0.200
3.71: -0.189
3.91: -0.168
4.21: -0.132
4.51: -0.101
5.01: -0.064
5.51: -0.042
6.51: -0.020
7.51: -0.011
9.51: -0.004

### methylamine, CN and nitromethane, C[N+](=O)[O-], N···N

2.64: -0.122
2.84: -0.230
3.04: -0.255
3.24: -0.241
3.44: -0.213
3.74: -0.167
4.04: -0.127
4.54: -0.081
5.04: -0.052
6.04: -0.025
7.04: -0.014
9.04: -0.005